**Reaction enthalpies from bond strengths, computed (isolated molecules, 298.15 K, bond dissociation enthalpies in kJ/mol, ±2 kJ/mol)**

CC(=O)c1cccc(CN)c1 + N → CC(=O)c1cccc(CN)c1N + [H][H]: ΔH 23.5 kJ/mol
  broken: C-H in CC(=O)c1cccc(CN)c1 468.3, N-H in N 448.6
  formed: C-N in CC(=O)c1cccc(CN)c1N 458.0, H-H in [H][H] 435.4